Geometry (calculated, isolated molecules, Å, at the energy minimum):

O=COB(O)c1ccc2ccncc2c1, C10H8BNO3:

Rotational constants (GHz): 1.799, 0.291, 0.251

23
O=COB(O)c1ccc2ccncc2c1
N -1.0385 -2.7667 -2.4841
C 0.0082 1.2685 -1.6934
O 0.9550 2.4025 2.3673
H 1.1372 2.5270 3.3091
O 1.1296 1.4335 4.8672
C -0.7507 -2.3512 -1.2738
H -0.1257 -1.3590 1.1636
H -0.6379 0.1579 -4.1321
H 0.5753 2.6496 -0.1779
C -0.9887 -1.8429 -3.4832
H -1.2291 -2.2149 -4.4696
O 0.5333 0.1394 3.1069
C 0.2591 0.6839 0.6597
B 0.6052 1.1333 2.1029
H 0.6964 -0.5370 4.9856
C -0.6604 -0.5264 -3.2950
C -0.0879 -0.6197 0.3730
H 0.0454 1.9965 -2.4928
C -0.3950 -1.0175 -0.9478
C 0.8058 0.3749 4.3946
C 0.3017 1.6283 -0.4053
C -0.3480 -0.0695 -1.9944
H -0.7903 -3.0906 -0.4804

O=COB(O)c1nc(Cl)ns1, C3H2BClN2O3S:

Rotational constants (GHz): 1.898, 0.420, 0.344

13
O=COB(O)c1nc(Cl)ns1
N 0.6382 -0.0850 -1.6606
B -0.2155 0.0163 0.7560
C 0.8125 -0.3133 -0.3729
S 2.3322 -1.0434 -0.0743
C 1.7451 -0.5163 -2.3157
O 0.1018 -0.2834 2.0209
Cl 1.8216 -0.3572 -4.0132
C -2.3848 0.9293 1.2231
H -3.2369 1.3664 0.7010
O -1.4132 0.6064 0.3532
H -0.6098 -0.0349 2.6288
N 2.7483 -1.0513 -1.6597
O -2.3396 0.7665 2.4132

O=COC(=O)[C@@]1(F)CCC[C@@H](B(O)OCCO)[C@H]1COC(F)(F)F, C12H17BF4O7:

Rotational constants (GHz): 0.296, 0.169, 0.134

41
O=COC(=O)[C@@]1(F)CCC[C@@H](B(O)OCCO)[C@H]1COC(F)(F)F
C -1.1082 0.8231 -1.3668
C -1.4103 -0.4418 -2.1528
C -1.2615 -1.8075 -0.0607
H -1.0790 -0.3075 -3.1813
C -0.7655 -1.6555 -1.4931
C -1.5492 0.6868 0.0916
H 0.1936 0.8700 2.6759
O 0.6132 1.5478 -2.8278
H 4.5994 -2.3745 0.8734
H 2.6116 1.8077 -2.3278
H -2.3421 -1.9805 -0.0873
C 2.8135 -1.2553 1.2234
F -2.8353 1.9060 3.9880
H 3.1418 -3.3612 1.0597
H 2.5010 -2.4090 -0.9788
H 3.2342 -0.3206 0.8509
H -2.6295 0.5362 0.0129
C -1.3152 1.9985 0.8367
O -1.5543 1.8606 2.2573
O 1.2001 1.1425 -0.6779
C 1.9191 1.8830 -3.1659
F -1.8311 1.8757 -1.9295
H 2.8766 -1.2627 2.3117
O 0.9197 0.3562 2.3147
H -0.9975 -2.5463 -2.0761
O 1.4512 -1.3487 0.8032
B 0.5370 -0.4716 1.3005
C 0.3652 1.1895 -1.5379
C -0.9707 -0.5655 0.7929
H -2.4966 -0.5506 -2.1614
C -2.8061 2.0843 2.6807
H -0.2750 2.3021 0.7811
H -0.8071 -2.6830 0.4014
F -3.2223 3.3222 2.4108
H -1.5588 -0.6654 1.7122
O 2.1724 2.2046 -4.2777
H 0.3219 -1.5472 -1.4936
H -1.9415 2.7943 0.4413
O 3.4395 -2.4520 -0.7791
C 3.5397 -2.4359 0.6327
F -3.6939 1.2514 2.1229

O=COC(=O)[C@@]1(F)CCC[C@H](B(O)OCCO)[C@@H]1COC(F)(F)F, C12H17BF4O7:

Rotational constants (GHz): 0.359, 0.147, 0.136

41
O=COC(=O)[C@@]1(F)CCC[C@H](B(O)OCCO)[C@@H]1COC(F)(F)F
C 1.9443 -0.2076 2.5713
C -1.9910 2.2393 0.2087
O 0.2728 2.5242 -2.7114
H -0.6229 3.5229 -4.2917
H -3.5308 0.7732 0.5061
C 0.5882 -4.4380 1.2864
C -2.6397 0.8908 -0.1105
O 0.3199 -2.3470 0.2219
H 1.1910 1.4313 -0.8547
H -0.6261 0.0276 -1.7278
F 0.8467 -0.7287 3.1403
C -1.6817 -0.2780 0.1022
C -0.6695 2.4064 -0.5124
H -0.4017 -4.7467 0.9365
H -1.7922 2.3244 1.2780
C -0.9014 2.6265 -2.0132
H -1.4749 -0.4125 1.1664
H 1.2160 -5.3240 1.3665
H -2.6479 3.0609 -0.0701
O 0.5138 -3.8706 2.5781
O 1.7159 0.2153 1.3213
O 1.2018 2.7269 -4.7260
B 0.6305 -1.3050 -0.5887
F 2.8738 -1.1397 2.5320
H 2.1792 -3.1587 0.6194
C 1.1909 -3.4811 0.2917
O 1.7448 -1.4011 -1.3720
H 1.2771 -3.9452 -0.6915
C 0.2739 2.9629 -4.0263
F 2.3549 0.7770 3.3756
C 0.2987 1.2573 -0.2517
O -1.9537 2.8824 -2.5193
H 1.8992 -0.6391 -1.9302
C -0.3705 -0.0729 -0.6615
H 0.0954 -3.0110 2.4830
H -2.9754 0.8974 -1.1493
C 0.7433 1.2698 1.2013
H -2.1498 -1.2054 -0.2265
H -0.0791 1.0736 1.8857
H 1.2114 2.2161 1.4607
F -0.0750 3.6060 -0.0980